Isomers, calculated (isolated molecules, 298.15 K)

**C7H15O2P (±1.9 kJ/mol)**

isomer,enthalpy above the lowest of these (kJ/mol)
CP(C)[C@@]1(O)CCC[C@@H]1O,0
CP(C)/C=C(\O)CCCO,32
CP(C)[C@@H](CC=O)CCO,32
CP(C)C/C(O)=C/CCO,39
CP(C)/C=C/OCCCO,91
COCCO/C=C/P(C)C,140

**C15H20O (±1.1 kJ/mol)**

isomer,enthalpy above the lowest of these (kJ/mol)
C=C(CO/C=C\C(C)C)c1ccc(C)cc1,0
C=C(CO/C=C/C(C)C)c1ccc(C)cc1,5

**C6H12N2O3 (±2 kJ/mol)**

isomer,enthalpy above the lowest of these (kJ/mol)
CC(C)(C)N(C(N)=O)C(=O)O,0
CC(=O)NCNC(=O)CCO,49
NCCN(C=O)CCC(=O)O,79
N=C(CCN)OCCC(=O)O,111
CO[C@@]1(O)CCN[C@@H]1C(N)=O,116
CN(C)CNC(=O)OCC=O,177
CC(=O)NC/C(CCO)=N\O,242
CC(=O)NCC(C)(C)[N+](=O)[O-],308

**C3H7NO2SSi (±0.8 kJ/mol)**

isomer,enthalpy above the lowest of these (kJ/mol)
O=C(CS)O/N=C\[SiH3],0
O=C(CS)O/N=C/[SiH3],1

**C9H10O3 (±0.9 kJ/mol)**

isomer,enthalpy above the lowest of these (kJ/mol)
C#C/C=C/OCC(=C)OC(C)=O,0
C#C/C=C\OCC(=C)OC(C)=O,2

**C5H4F3N (±0.8 kJ/mol)**

isomer,enthalpy above the lowest of these (kJ/mol)
C/C(C#N)=C\C(F)(F)F,0
C/C(C#N)=C/C(F)(F)F,2